**Conformers, computed (gas phase, atoms numbered as in the SMILES, hydrogens last, ±0.4 kJ/mol)**

c1cncc(SCC2CCCC2)c1:

| conformer | shape | relative energy (kJ/mol) |
| --- | --- | --- |
| 1 | C4-C5-S6-C7 115°; C5-S6-C7-C8 -64°; S6-C7-C8-C9 180° | 0.00 |
| 2 | C4-C5-S6-C7 117°; C5-S6-C7-C8 -66°; S6-C7-C8-C9 178° | 1.78 |
| 3 | C4-C5-S6-C7 127°; C5-S6-C7-C8 -77°; S6-C7-C8-C9 72° | 2.02 |
| 4 | C4-C5-S6-C7 118°; C5-S6-C7-C8 -176°; S6-C7-C8-C9 -180° | 4.26 |
| 5 | C4-C5-S6-C7 53°; C5-S6-C7-C8 171°; S6-C7-C8-C9 180° | 4.29 |

COC(=O)C/C=C/c1ccc(OC)cc1:

| conformer | shape | relative energy (kJ/mol) |
| --- | --- | --- |
| 1 | C1-O2-C3-O4 -1°; O2-C3-C5-C6 160°; C3-C5-C6-C7 -129°; C6-C7-C8-C9 -11°; C10-C11-O12-C13 179° | 0.00 |
| 2 | C1-O2-C3-O4 1°; O2-C3-C5-C6 -162°; C3-C5-C6-C7 130°; C6-C7-C8-C9 16°; C10-C11-O12-C13 0° | 0.54 |
| 3 | C1-O2-C3-O4 1°; O2-C3-C5-C6 -165°; C3-C5-C6-C7 130°; C6-C7-C8-C9 12°; C10-C11-O12-C13 -1° | 0.56 |
| 4 | C1-O2-C3-O4 1°; O2-C3-C5-C6 61°; C3-C5-C6-C7 115°; C6-C7-C8-C9 4°; C10-C11-O12-C13 -179° | 0.76 |
| 5 | C1-O2-C3-O4 2°; O2-C3-C5-C6 63°; C3-C5-C6-C7 113°; C6-C7-C8-C9 -14°; C10-C11-O12-C13 1° | 1.87 |

COC(=O)C/C=C\c1ccc(OC)cc1:

| conformer | shape | relative energy (kJ/mol) |
| --- | --- | --- |
| 1 | C1-O2-C3-O4 2°; O2-C3-C5-C6 80°; C3-C5-C6-C7 105°; C6-C7-C8-C9 -39°; C10-C11-O12-C13 1° | 0.00 |
| 2 | C1-O2-C3-O4 2°; O2-C3-C5-C6 79°; C3-C5-C6-C7 105°; C6-C7-C8-C9 143°; C10-C11-O12-C13 0° | 1.00 |
| 3 | C1-O2-C3-O4 0°; O2-C3-C5-C6 -120°; C3-C5-C6-C7 -107°; C6-C7-C8-C9 45°; C10-C11-O12-C13 0° | 2.67 |
| 4 | C1-O2-C3-O4 -1°; O2-C3-C5-C6 156°; C3-C5-C6-C7 103°; C6-C7-C8-C9 136°; C10-C11-O12-C13 179° | 3.46 |
| 5 | C1-O2-C3-O4 1°; O2-C3-C5-C6 -156°; C3-C5-C6-C7 -104°; C6-C7-C8-C9 45°; C10-C11-O12-C13 179° | 4.03 |

N#Cc1ccc(-c2ccc(C(=O)O)o2)cc1:

| conformer | shape | relative energy (kJ/mol) |
| --- | --- | --- |
| 1 | C5-C6-C7-C8 180°; C9-C10-C11-O12 179°; C10-C11-O13-H21 180° | 0.00 |
| 2 | C5-C6-C7-C8 180°; C9-C10-C11-O12 0°; C10-C11-O13-H21 180° | 0.40 |
| 3 | C5-C6-C7-C8 0°; C9-C10-C11-O12 0°; C10-C11-O13-H21 0° | 12.29 |
| 4 | C5-C6-C7-C8 0°; C9-C10-C11-O12 180°; C10-C11-O13-H21 0° | 24.35 |

CC(=O)CCCCc1ccc([N+](=O)[O-])cc1:

| conformer | shape | relative energy (kJ/mol) |
| --- | --- | --- |
| 1 | C1-C2-C4-C5 172°; C2-C4-C5-C6 -72°; C4-C5-C6-C7 177°; C5-C6-C7-C8 -179°; C6-C7-C8-C9 85° | 0.00 |
| 2 | C1-C2-C4-C5 -174°; C2-C4-C5-C6 70°; C4-C5-C6-C7 -177°; C5-C6-C7-C8 60°; C6-C7-C8-C9 34° | 0.17 |
| 3 | C1-C2-C4-C5 -172°; C2-C4-C5-C6 71°; C4-C5-C6-C7 -176°; C5-C6-C7-C8 -62°; C6-C7-C8-C9 -73° | 0.28 |
| 4 | C1-C2-C4-C5 174°; C2-C4-C5-C6 -70°; C4-C5-C6-C7 179°; C5-C6-C7-C8 -60°; C6-C7-C8-C9 121° | 0.96 |
| 5 | C1-C2-C4-C5 180°; C2-C4-C5-C6 180°; C4-C5-C6-C7 180°; C5-C6-C7-C8 -180°; C6-C7-C8-C9 -88° | 2.20 |

Cc1ccc(C/C=C\[Si](C)(C)C)cc1:

| conformer | shape | relative energy (kJ/mol) |
| --- | --- | --- |
| 1 | C4-C5-C6-C7 -132°; C5-C6-C7-C8 -119°; C7-C8-Si9-C10 60° | 0.00 |
| 2 | C4-C5-C6-C7 -51°; C5-C6-C7-C8 119°; C7-C8-Si9-C10 64° | 0.00 |
| 3 | C4-C5-C6-C7 124°; C5-C6-C7-C8 121°; C7-C8-Si9-C10 62° | 0.04 |
| 4 | C4-C5-C6-C7 -49°; C5-C6-C7-C8 118°; C7-C8-Si9-C10 -178° | 0.10 |
| 5 | C4-C5-C6-C7 63°; C5-C6-C7-C8 -122°; C7-C8-Si9-C10 61° | 0.29 |